Bonds broken and formed (calculated, isolated molecules, 298.15 K, bond dissociation enthalpies in kJ/mol, ±2 kJ/mol)

NCc1cnco1 + chloromethane, CCl -> ethylamine, CCN + Clc1cnco1
Broken: C-C in NCc1cnco1 444.5, C-Cl in chloromethane, CCl 349.7
Formed: C-C in ethylamine, CCN 345.1, C-Cl in Clc1cnco1 423.8
ΔH = 794.2 - 768.9 = 25.3 kJ/mol

CCN1CCN(F)CC1 + ammonia, N -> NN1CCN(F)CC1 + ethane, CC
Broken: N-C in CCN1CCN(F)CC1 336.9, N-H in ammonia, N 448.6
Formed: N-N in NN1CCN(F)CC1 265.4, C-H in ethane, CC 422.8
ΔH = 785.5 - 688.2 = 97.3 kJ/mol

SC=Cc1ccncc1 + methane, C -> CC(S)=Cc1ccncc1 + hydrogen, [H][H]
Broken: C-H in SC=Cc1ccncc1 436.7, C-H in methane, C 438.0
Formed: C-C in CC(S)=Cc1ccncc1 398.5, H-H in hydrogen, [H][H] 435.4
ΔH = 874.7 - 833.9 = 40.8 kJ/mol

C#CC(F)Cl + hydrogen peroxide, OO -> hydroxyacetylene, C#CO + OC(F)Cl
Broken: C-C in C#CC(F)Cl 497.3, O-O in hydrogen peroxide, OO 209.5
Formed: C-O in hydroxyacetylene, C#CO 512.3, C-O in OC(F)Cl 436.2
ΔH = 706.8 - 948.5 = -241.7 kJ/mol